Conformers, calculated (gas phase, atoms numbered as in the SMILES, hydrogens last, ±0.4 kJ/mol):

O=C(O)[C@@H]1CCC(=O)[C@H](S)C1

conformer: shape | energy above the lowest (kJ/mol)
1: O1-C2-O3-H12 1°; O1-C2-C4-C5 14°; C7-C9-S10-H19 -3° | 0.00
2: O1-C2-O3-H12 -1°; O1-C2-C4-C5 110°; C7-C9-S10-H19 -1° | 1.22
3: O1-C2-O3-H12 0°; O1-C2-C4-C5 -121°; C7-C9-S10-H19 -3° | 3.23
4: O1-C2-O3-H12 1°; O1-C2-C4-C5 11°; C7-C9-S10-H19 23° | 11.34
5: O1-C2-O3-H12 -1°; O1-C2-C4-C5 137°; C7-C9-S10-H19 51° | 13.66

C[C@@H](CC(=O)O)c1nc(Nc2nnn(C#N)n2)n[nH]1

1: C1-C2-C3-C4 -167°; C2-C3-C4-O5 5°; C3-C4-O6-H26 -179°; C1-C2-C7-N8 -19°; N8-C9-N10-C11 179°; hydrogen bond N19-H···O5 2.16 Å | 0.00
2: C1-C2-C3-C4 -166°; C2-C3-C4-O5 1°; C3-C4-O6-H26 -179°; C1-C2-C7-N8 -16°; N8-C9-N10-C11 2°; hydrogen bond N19-H···O5 2.13 Å | 2.41
3: C1-C2-C3-C4 57°; C2-C3-C4-O5 17°; C3-C4-O6-H26 -178°; C1-C2-C7-N8 111°; N8-C9-N10-C11 9°; hydrogen bond N19-H···O5 2.02 Å | 6.33
4: C1-C2-C3-C4 -166°; C2-C3-C4-O5 2°; C3-C4-O6-H26 -179°; C1-C2-C7-N8 -18°; N8-C9-N10-C11 -31°; hydrogen bond N19-H···O5 2.15 Å | 8.63
5: C1-C2-C3-C4 -167°; C2-C3-C4-O5 2°; C3-C4-O6-H26 -179°; C1-C2-C7-N8 -17°; N8-C9-N10-C11 4°; hydrogen bond N19-H···O5 2.14 Å | 9.92

CCCCc1cccs1

1: C1-C2-C3-C4 -179°; C2-C3-C4-C5 61°; C3-C4-C5-C6 -116° | 0.00
2: C1-C2-C3-C4 -62°; C2-C3-C4-C5 -58°; C3-C4-C5-C6 115° | 1.11
3: C1-C2-C3-C4 179°; C2-C3-C4-C5 179°; C3-C4-C5-C6 110° | 1.25
4: C1-C2-C3-C4 -62°; C2-C3-C4-C5 -61°; C3-C4-C5-C6 -73° | 3.04
5: C1-C2-C3-C4 82°; C2-C3-C4-C5 -65°; C3-C4-C5-C6 116° | 6.86